## Reaction thermochemistry (computed, isolated molecules, 298.15 K, ±3 kJ/mol)

reaction	reaction enthalpy (kJ/mol)
Fc1ncncn1 + O[N+](=O)[O-] ⇌ O=[N+]([O-])c1ncnc(F)n1 + O	-85.1
Fc1ncncn1 + ClCl ⇌ Fc1ncnc(Cl)n1 + Cl	-121.2
FC(F)(F)CCCCCCl + C ⇌ CCCCCCCl + FC(F)F	42.2
FC(F)(F)CCCCCCl + ClCl ⇌ FC(F)(F)CCC(Cl)CCCl + Cl	-133.9
FC(F)(F)CCCCCCl + O ⇌ OCCCCCC(F)(F)F + Cl	25.5
FC(F)(F)CCCCCCl + C ⇌ CCCCC(F)(F)F + CCCl	9.5
CC(=O)NC=CC#N + Br ⇌ CC(=O)NC(Br)CC#N	-40.7
CC(=O)NC=CC#N + Cl ⇌ CC(=O)NCC(Cl)C#N	-13.2
CC(=O)NC=CC#N + O ⇌ CC(=O)O + N#CC=CN	6.7
CC(=O)NC=CC#N + [H][H] ⇌ CC(=O)NCCC#N	-98.1
CC(=O)CC(O)CCc1ccccc1 + O[N+](=O)[O-] ⇌ CC(=O)CC(O)CCc1ccccc1[N+](=O)[O-] + O	-112.8
CC(=O)CC(O)CCc1ccccc1 + CO ⇌ COC(C)(O)CC(O)CCc1ccccc1	-24.4
CC(=O)CC(O)CCc1ccccc1 + O[N+](=O)[O-] ⇌ CC(=O)CC(O)CCc1cccc([N+](=O)[O-])c1 + O	-121.4
CC(=O)CC(O)CCc1ccccc1 ⇌ CC(=O)C=CCCc1ccccc1 + O	49.6